# Deprotonation enthalpies, calculated (gas phase, 298.15 K, from a machine-learned potential, ±0.5 kcal/mol)

## C#CCc1ccc(F)s1

| ion formed | atom | deprotonation enthalpy (kcal/mol) |
| --- | --- | --- |
| [C-]#CCc1ccc(F)s1 | C | 372.2 |

## O=C(CCO)CCF

| ion formed | atom | deprotonation enthalpy (kcal/mol) |
| --- | --- | --- |
| O=C([CH-]CF)CCO | C | 346.6 |
| O=C([CH-]CO)CCF | C | 351.6 |
| O=C(CC[O-])CCF | O | 362.5 |